Calculated bonds broken and formed (gas phase, 298.15 K, bond dissociation enthalpies in kJ/mol, ±3 kJ/mol):

CC(=O)CC=Cc1cccc(N(C)C)c1 + chloromethane (CCl) → CCC=Cc1cccc(N(C)C)c1 + acetyl chloride (CC(=O)Cl): ΔH -29.0 kJ/mol
  broken: C-C in CC(=O)CC=Cc1cccc(N(C)C)c1 269.5, C-Cl in chloromethane (CCl) 349.7
  formed: C-C in CCC=Cc1cccc(N(C)C)c1 295.8, C-Cl in acetyl chloride (CC(=O)Cl) 352.4

CC(=O)NCC=Cc1cccc(C#N)c1 + hydrogen peroxide (OO) → CC(=O)NCC=CO + N#Cc1cccc(O)c1: ΔH -249.4 kJ/mol
  broken: C-C in CC(=O)NCC=Cc1cccc(C#N)c1 491.1, O-O in hydrogen peroxide (OO) 209.5
  formed: C-O in CC(=O)NCC=CO 481.7, C-O in N#Cc1cccc(O)c1 468.3

CC(=O)NCC=Cc1cccc(C(=O)O)c1 + hydrogen sulfide (S) → O=C(O)c1cccc(C=CS)c1 + N-methylacetamide (CNC(C)=O): ΔH 21.2 kJ/mol
  broken: C-C in CC(=O)NCC=Cc1cccc(C(=O)O)c1 394.9, S-H in hydrogen sulfide (S) 380.5
  formed: C-S in O=C(O)c1cccc(C=CS)c1 362.3, C-H in N-methylacetamide (CNC(C)=O) 391.9

CC(=O)NCC=Cc1cccc(C(C)C)c1 + hydrogen fluoride (F) → CC(C)c1cccc(F)c1 + C=CCNC(C)=O: ΔH 63.9 kJ/mol
  broken: C-C in CC(=O)NCC=Cc1cccc(C(C)C)c1 487.9, F-H in hydrogen fluoride (F) 570.3
  formed: C-F in CC(C)c1cccc(F)c1 529.7, C-H in C=CCNC(C)=O 464.6